Calculated proton affinities (gas phase, 298.15 K, ±2 kJ/mol)

OB(O)OCc1cccs1:

ion formed: atom; proton affinity (kJ/mol)
- OB(O)[OH+]Cc1cccs1: O; 809.1
- OB([OH2+])OCc1cccs1: O; 794.1

O=C1CCC(c2ccccc2)CC1C1CC1:

- [OH+]=C1CCC(c2ccccc2)CC1C1CC1: O; 874.9

NS(=O)(=O)c1nnco1:

- NS(=O)(=O)c1[nH+]nco1: N; 837.4
- NS(=O)(=O)c1n[nH+]co1: N; 824.5
- NS(=O)(=[OH+])c1nnco1: O; 744.4

COC(c1ccccc1)c1ccccc1:

- C[OH+]C(c1ccccc1)c1ccccc1: O; 848.2

N#CCCOC(=N)C[SiH3]:

- N#CCCOC(=[NH2+])C[SiH3]: N; 931.1
- N=C(C[SiH3])OCCC#[NH+]: N; 812.4
- N#CCC[OH+]C(=N)C[SiH3]: O; 762.5

CN(C)C1CCCC1C1CC1:

- C[NH+](C)C1CCCC1C1CC1: N; 990.6

CSc1cc(C)cnn1:

- CSc1cc(C)cn[nH+]1: N; 947.1
- CSc1cc(C)c[nH+]n1: N; 944.4
- C[SH+]c1cc(C)cnn1: S; 813.7

CC(=O)NC1CCC(=O)C(C=O)C1:

- CC(=[OH+])NC1CCC(=O)C(C=O)C1: O; 909.2

CCC(C)OC:

- CCC(C)[OH+]C: O; 828.5